# Computed reaction enthalpies from bond strengths (gas phase, 298.15 K, bond dissociation enthalpies in kJ/mol, ±1.8 kJ/mol)

N#Cc1cnsc1 + [H][H] (hydrogen) -> C#N (hydrogen cyanide) + c1cnsc1
Broken: C-C in N#Cc1cnsc1 567.2, H-H in [H][H] (hydrogen) 435.4
Formed: C-H in C#N (hydrogen cyanide) 528.3, C-H in c1cnsc1 488.1
ΔH = 1002.6 - 1016.4 = -13.8 kJ/mol